**Bond dissociation enthalpies of ON=Cc1ncno1 (calculated, gas phase, 298.15 K, some bonds left out, from a machine-learned potential, ±0.5 kcal/mol)**

bond,radicals formed,bond dissociation enthalpy (kcal/mol)
C-H,ON=Cc1n[c]no1 + [H],119.3
C-C,[CH]=NO + [c]1ncno1,117.2
O-H,[O]N=Cc1ncno1 + [H],84.1
N-O,[OH] + [N]=Cc1ncno1,64.8